## Calculated conformers (isolated molecules, atoms numbered as in the SMILES, hydrogens last, from a machine-learned potential, ±0.004 eV)

### O=C1O[C@@H](c2ccccc2)C[C@@H]1c1ccccc1

conformer: shape, energy above the lowest (eV)
- 1: O3-C4-C5-C6 6°; C11-C12-C13-C14 99°, 0.000
- 2: O3-C4-C5-C6 5°; C11-C12-C13-C14 -174°, 0.025
- 3: O3-C4-C5-C6 19°; C11-C12-C13-C14 176°, 0.035

### O=C1O[C@@H](c2ccccc2)C[C@H]1c1ccccc1

- 1: O3-C4-C5-C6 30°; C11-C12-C13-C14 70°, 0.000
- 2: O3-C4-C5-C6 33°; C11-C12-C13-C14 173°, 0.018

### O=C(Nc1nc(Cl)ns1)[C@@H]1[C@@H]2NCC[C@@H]2[C@@H]2CCCS[C@@H]21

- 1: O1-C2-N3-C4 -2°; C2-N3-C4-N5 180°; O1-C2-C10-C11 -147°; C15 on C16 axial; C10 on C21 equatorial; hydrogen bond N3-H···N12 1.91 Å, 0.000
- 2: O1-C2-N3-C4 -2°; C2-N3-C4-N5 -179°; O1-C2-C10-C11 -149°; hydrogen bond N3-H···N12 1.89 Å, 0.043
- 3: O1-C2-N3-C4 2°; C2-N3-C4-N5 178°; O1-C2-C10-C11 -46°; C15 on C16 axial; C10 on C21 equatorial, 0.092
- 4: O1-C2-N3-C4 -6°; C2-N3-C4-N5 -173°; O1-C2-C10-C11 135°; C15 on C16 equatorial; C10 on C21 axial; hydrogen bond N3-H···N12 1.86 Å, 0.095
- 5: O1-C2-N3-C4 -2°; C2-N3-C4-N5 -179°; O1-C2-C10-C11 -164°; hydrogen bond N3-H···N12 1.95 Å, 0.107